# Bond strengths (calculated, isolated molecules, 298.15 K, some bonds left out, ±0.02 eV)

## N#CCC1CCCC1CN

bond: radicals formed; bond dissociation enthalpy (eV)
C-C: [C]#N + [CH2]C1CCCC1CN; 5.322
N-H: N#CCC1CCCC1C[NH] + [H]; 4.317
C-H: N#CCC1[CH]CCC1CN + [H]; 4.222
C-H: N#CCC1CC[CH]C1CN + [H]; 4.186
C-H: N#CCC1C[CH]CC1CN + [H]; 4.180
C-H: N#CC[C]1CCCC1CN + [H]; 4.175
C-H: N#CCC1CCC[C]1CN + [H]; 4.165
C-H: N#C[CH]C1CCCC1CN + [H]; 4.042
C-H: N#CCC1CCCC1[CH]N + [H]; 3.955
C-N: [CH2]C1CCCC1CC#N + [NH2]; 3.734
C-C: [CH2]C#N + NCC1[CH]CCC1; 3.565
C-C: N#CCC1[CH]CCC1 + [CH2]N; 3.490

## N#CC(N)C(=O)OC[N+](=O)[O-]

N-H: N#CC([NH])C(=O)OC[N+](=O)[O-] + [H]; 4.496
C-H: N#CC(N)C(=O)O[CH][N+](=O)[O-] + [H]; 4.365
C-O: N#CC(N)[C]=O + [O]C[N+](=O)[O-]; 4.270
C-C: [C]#N + N[CH]C(=O)OC[N+](=O)[O-]; 4.006
C-N: N#C[CH]C(=O)OC[N+](=O)[O-] + [NH2]; 3.256
C-C: N#C[CH]N + O=[C]OC[N+](=O)[O-]; 3.253
C-H: N#C[C](N)C(=O)OC[N+](=O)[O-] + [H]; 3.151
C-N: [CH2]OC(=O)C(N)C#N + O=[N+][O-]; 2.516

## CC(C)(C)c1ccccc1C(C)(C)C

C-H: CC(C)(C)c1c[c]ccc1C(C)(C)C + [H]; 4.882
C-H: CC(C)(C)c1[c]cccc1C(C)(C)C + [H]; 4.611
C-H: [CH2]C(C)(C)c1ccccc1C(C)(C)C + [H]; 4.215
C-C: C[C](C)C + CC(C)(C)c1[c]cccc1; 3.226
C-C: [CH3] + C[C](C)c1ccccc1C(C)(C)C; 2.894

## NNc1cc(S)cc(C(F)(F)F)c1

C-F: NNc1cc(S)cc([C](F)F)c1 + [F]; 5.172
C-H: NNc1cc(S)[c]c(C(F)(F)F)c1 + [H]; 5.002
C-H: NNc1[c]c(C(F)(F)F)cc(S)c1 + [H]; 4.990
C-H: NNc1[c]c(S)cc(C(F)(F)F)c1 + [H]; 4.936
C-C: NNc1c[c]cc(S)c1 + F[C](F)F; 4.774
C-S: NNc1c[c]cc(C(F)(F)F)c1 + [SH]; 3.812
C-N: [NH]N + FC(F)(F)c1c[c]cc(S)c1; 3.700
S-H: NNc1cc([S])cc(C(F)(F)F)c1 + [H]; 3.529
N-H: [NH]Nc1cc(S)cc(C(F)(F)F)c1 + [H]; 3.481
N-H: N[N]c1cc(S)cc(C(F)(F)F)c1 + [H]; 3.309
N-N: [NH2] + [NH]c1cc(S)cc(C(F)(F)F)c1; 2.436

## CC(C)(C)COCBr

C-H: [CH2]C(C)(C)COCBr + [H]; 4.449
C-H: CC(C)(C)[CH]OCBr + [H]; 4.232
C-H: CC(C)(C)CO[CH]Br + [H]; 4.201
C-C: [CH3] + C[C](C)COCBr; 3.833
C-O: [CH2]C(C)(C)C + [O]CBr; 3.814
C-C: C[C](C)C + [CH2]OCBr; 3.774
C-O: CC(C)(C)C[O] + [CH2]Br; 3.769
C-Br: [CH2]OCC(C)(C)C + [Br]; 3.015

## CC(=O)CC(N)C(=O)NCCCl

N-H: CC(=O)CC(N)C(=O)[N]CCCl + [H]; 4.830
N-H: CC(=O)CC([NH])C(=O)NCCCl + [H]; 4.400
C-N: CC(=O)CC(N)[C]=O + [NH]CCCl; 4.342
C-N: CC(=O)CC(N)C([NH])=O + [CH2]CCl; 4.306
C-H: CC(=O)CC(N)C(=O)NC[CH]Cl + [H]; 4.301
C-H: [CH2]C(=O)CC(N)C(=O)NCCCl + [H]; 4.206
C-H: CC(=O)[CH]C(N)C(=O)NCCCl + [H]; 4.052
C-H: CC(=O)CC(N)C(=O)N[CH]CCl + [H]; 4.023
C-C: C[C]=O + [CH2]C(N)C(=O)NCCCl; 3.736
C-Cl: [CH2]CNC(=O)C(N)CC(C)=O + [Cl]; 3.714
C-C: [CH3] + NC(C[C]=O)C(=O)NCCCl; 3.711
C-H: CC(=O)C[C](N)C(=O)NCCCl + [H]; 3.683
C-N: CC(=O)C[CH]C(=O)NCCCl + [NH2]; 3.649
C-C: CC(=O)C[CH]N + O=[C]NCCCl; 3.649
C-C: [CH2]NC(=O)C(N)CC(C)=O + [CH2]Cl; 3.568
C-C: [CH2]C(C)=O + N[CH]C(=O)NCCCl; 3.084

## CC(=O)OC1CCN(C=O)C1

C-O: C[C]=O + [O]C1CCN(C=O)C1; 4.367
C-H: CC(=O)OC1[CH]CN(C=O)C1 + [H]; 4.354
C-H: CC(=O)O[C]1CCN(C=O)C1 + [H]; 4.345
C-H: [CH2]C(=O)OC1CCN(C=O)C1 + [H]; 4.273
C-C: [CH3] + O=[C]OC1CCN(C=O)C1; 4.110
C-H: CC(=O)OC1CCN([C]=O)C1 + [H]; 4.076
C-H: CC(=O)OC1C[CH]N(C=O)C1 + [H]; 3.993
C-N: CC(=O)OC1CC[N]C1 + [CH]=O; 3.980
C-H: CC(=O)OC1[CH]N(C=O)CC1 + [H]; 3.920
C-O: CC([O])=O + O=CN1C[CH]CC1; 3.873

## CN(C)COc1cccc(C(C)(C)C)c1

C-H: CN(C)COc1[c]ccc(C(C)(C)C)c1 + [H]; 4.878
C-H: CN(C)COc1cc[c]c(C(C)(C)C)c1 + [H]; 4.863
C-H: CN(C)COc1c[c]cc(C(C)(C)C)c1 + [H]; 4.861
C-H: CN(C)COc1[c]c(C(C)(C)C)ccc1 + [H]; 4.802
C-H: [CH2]C(C)(C)c1cccc(OCN(C)C)c1 + [H]; 4.430
C-O: CN(C)C[O] + CC(C)(C)c1c[c]ccc1; 4.382
C-C: CN(C)COc1c[c]ccc1 + C[C](C)C; 4.248
C-H: CN(C)[CH]Oc1cccc(C(C)(C)C)c1 + [H]; 4.075
C-H: [CH2]N(C)COc1cccc(C(C)(C)C)c1 + [H]; 4.054
C-N: C[N]C + [CH2]Oc1cccc(C(C)(C)C)c1; 3.537
C-N: [CH3] + C[N]COc1cccc(C(C)(C)C)c1; 3.520
C-C: C[C](C)c1cccc(OCN(C)C)c1 + [CH3]; 3.308
C-O: [CH2]N(C)C + CC(C)(C)c1cccc([O])c1; 2.692